**Computed conformers (gas phase, atoms numbered as in the SMILES, hydrogens last, ±0.1 kcal/mol)**

C=CC[C@H]1CC[C@H](CF)CC1

conformer	shape	energy above the lowest (kcal/mol)
1	C1-C2-C3-C4 121°; C2-C3-C4-C5 173°; C6-C7-C8-F9 61°; C3 on C4 axial; C8 on C7 axial	0.00
2	C1-C2-C3-C4 110°; C2-C3-C4-C5 64°; C6-C7-C8-F9 60°; C3 on C4 axial; C8 on C7 axial	0.78
3	C1-C2-C3-C4 -122°; C2-C3-C4-C5 63°; C6-C7-C8-F9 -64°; C3 on C4 axial; C8 on C7 axial	1.14
4	C1-C2-C3-C4 -110°; C2-C3-C4-C5 173°; C6-C7-C8-F9 -64°; C3 on C4 axial; C8 on C7 axial	1.88
5	C1-C2-C3-C4 9°; C2-C3-C4-C5 70°; C6-C7-C8-F9 -64°; C3 on C4 axial; C8 on C7 axial	2.54

C=CCCN

conformer	shape	energy above the lowest (kcal/mol)
1	C1-C2-C3-C4 114°; C2-C3-C4-N5 -66°; C3-C4-N5-H13 58°	0.00
2	C1-C2-C3-C4 112°; C2-C3-C4-N5 -64°; C3-C4-N5-H13 53°	0.07
3	C1-C2-C3-C4 118°; C2-C3-C4-N5 178°; C3-C4-N5-H13 60°	0.75
4	C1-C2-C3-C4 -112°; C2-C3-C4-N5 -61°; C3-C4-N5-H13 -171°	0.89
5	C1-C2-C3-C4 124°; C2-C3-C4-N5 64°; C3-C4-N5-H13 -173°	0.93

C=C/C=C(\Br)C=O

conformer	shape	energy above the lowest (kcal/mol)
1	C1-C2-C3-C4 180°; C3-C4-C6-O7 -180°	0.00
2	C1-C2-C3-C4 11°; C3-C4-C6-O7 -180°	4.00
3	C1-C2-C3-C4 -19°; C3-C4-C6-O7 -3°	4.71

CC(=O)N[C@@H]1CC[C@@H](C(=O)O)[C@@H]([Si](C)(C)C)CC1

conformer	shape	energy above the lowest (kcal/mol)
1	C1-C2-N4-C5 -178°; C2-N4-C5-C6 -155°; C7-C8-C9-O10 21°; C8-C9-O11-H29 -177°; C8-C12-Si13-C14 173°	0.00
2	C1-C2-N4-C5 -179°; C2-N4-C5-C6 -79°; C7-C8-C9-O10 -125°; C8-C9-O11-H29 178°; C8-C12-Si13-C14 -165°	0.08
3	C1-C2-N4-C5 -177°; C2-N4-C5-C6 -150°; C7-C8-C9-O10 53°; C8-C9-O11-H29 -180°; C8-C12-Si13-C14 -48°	0.63
4	C1-C2-N4-C5 178°; C2-N4-C5-C6 62°; C7-C8-C9-O10 51°; C8-C9-O11-H29 -179°; C8-C12-Si13-C14 -165°	1.13
5	C1-C2-N4-C5 -177°; C2-N4-C5-C6 -156°; C7-C8-C9-O10 118°; C8-C9-O11-H29 179°; C8-C12-Si13-C14 -141°	1.40

CC(=O)N[C@@H]1CC[C@@H]([Si](C)(C)C)[C@H](C(=O)O)CC1

conformer	shape	energy above the lowest (kcal/mol)
1	C1-C2-N4-C5 178°; C2-N4-C5-C6 -157°; C7-C8-Si9-C10 50°; C8-C13-C14-O15 -38°; C13-C14-O16-H39 176°	0.00
2	C1-C2-N4-C5 176°; C2-N4-C5-C6 -80°; C7-C8-Si9-C10 171°; C8-C13-C14-O15 -38°; C13-C14-O16-H39 176°	1.02
3	C1-C2-N4-C5 177°; C2-N4-C5-C6 -83°; C7-C8-Si9-C10 -69°; C8-C13-C14-O15 -38°; C13-C14-O16-H39 176°	1.03
4	C1-C2-N4-C5 179°; C2-N4-C5-C6 -158°; C7-C8-Si9-C10 -60°; C8-C13-C14-O15 133°; C13-C14-O16-H39 -177°	1.11
5	C1-C2-N4-C5 178°; C2-N4-C5-C6 -77°; C7-C8-Si9-C10 -33°; C8-C13-C14-O15 -9°; C13-C14-O16-H39 -180°	1.29

CO/C(=C/Br)[C@@]1(C(C)=O)CCCNC1

conformer	shape	energy above the lowest (kcal/mol)
1	C1-O2-C3-C4 -1°; O2-C3-C6-C7 127°; C3-C6-C7-C8 -41°; C3 on C6 equatorial; C7 on C6 axial	0.00
2	C1-O2-C3-C4 3°; O2-C3-C6-C7 126°; C3-C6-C7-C8 133°; C3 on C6 equatorial; C7 on C6 axial	1.49
3	C1-O2-C3-C4 -2°; O2-C3-C6-C7 -129°; C3-C6-C7-C8 -129°; C3 on C6 equatorial; C7 on C6 axial	2.63
4	C1-O2-C3-C4 0°; O2-C3-C6-C7 -132°; C3-C6-C7-C8 46°	2.98
5	C1-O2-C3-C4 -88°; O2-C3-C6-C7 124°; C3-C6-C7-C8 -42°; C3 on C6 equatorial; C7 on C6 axial	4.61